Heats of reaction, computed (gas phase, 298.15 K, ±3 kJ/mol)

reaction: reaction enthalpy (kJ/mol)
C#Cc1ncccc1[N+](=O)[O-] + chlorine (ClCl) ⇌ C#Cc1nc(Cl)ccc1[N+](=O)[O-] + hydrogen chloride (Cl): -123
C#Cc1ncccc1[N+](=O)[O-] + nitric acid (O[N+](=O)[O-]) ⇌ C#Cc1ncc([N+](=O)[O-])cc1[N+](=O)[O-] + water (O): -105
C#Cc1ncccc1[N+](=O)[O-] + methane (C) ⇌ acetylene (C#C) + Cc1ncccc1[N+](=O)[O-]: 6
C#Cc1ncccc1[N+](=O)[O-] + hydrogen ([H][H]) ⇌ C=Cc1ncccc1[N+](=O)[O-]: -190
C#Cc1ncccc1[N+](=O)[O-] + chlorine (ClCl) ⇌ C#Cc1ncc(Cl)cc1[N+](=O)[O-] + hydrogen chloride (Cl): -113
C#Cc1ncccc1[N+](=O)[O-] + nitric acid (O[N+](=O)[O-]) ⇌ C#Cc1nccc([N+](=O)[O-])c1[N+](=O)[O-] + water (O): -82
C#Cc1ncccc1[N+](=O)[O-] + 3 hydrogen ([H][H]) ⇌ C#Cc1ncccc1N + 2 water (O): -495
OC1C2CCCC12 ⇌ O=C1C2CCCC12 + hydrogen ([H][H]): 116
OC1C2CCCC12 + hydrogen ([H][H]) ⇌ cyclohexanol (OC1CCCCC1): -175
OC1C2CCCC12 + chlorine (ClCl) ⇌ OC1C2CCCC12Cl + hydrogen chloride (Cl): -126
OC1C2CCCC12 + chlorine (ClCl) ⇌ OC1C2CC(Cl)CC12 + hydrogen chloride (Cl): -128
OC1C2CCCC12 ⇌ C1=C2CCCC12 + water (O): 198
OC1C2CCCC12 + hydrogen ([H][H]) ⇌ hydroxymethylcyclopentane (OCC1CCCC1): -139
O=[N+]([O-])C=CCCc1ccccc1 + chlorine (ClCl) ⇌ O=[N+]([O-])C=CC(Cl)Cc1ccccc1 + hydrogen chloride (Cl): -120
O=[N+]([O-])C=CCCc1ccccc1 + nitric acid (O[N+](=O)[O-]) ⇌ O=[N+]([O-])C=CCCc1ccccc1[N+](=O)[O-] + water (O): -116
O=[N+]([O-])C=CCCc1ccccc1 + methane (C) ⇌ CC=C[N+](=O)[O-] + ethylbenzene (CCc1ccccc1): 12
O=[N+]([O-])C=CCCc1ccccc1 + hydrogen chloride (Cl) ⇌ O=[N+]([O-])CC(Cl)CCc1ccccc1: -63
O=[N+]([O-])C=CCCc1ccccc1 + hydrogen bromide (Br) ⇌ O=[N+]([O-])CC(Br)CCc1ccccc1: -72
O=[N+]([O-])C=CCCc1ccccc1 + chlorine (ClCl) ⇌ O=[N+]([O-])C=CCCc1cccc(Cl)c1 + hydrogen chloride (Cl): -123
O=[N+]([O-])C=CCCc1ccccc1 + water (O) ⇌ O=[N+]([O-])C(O)CCCc1ccccc1: -57
O=[N+]([O-])C=CCCc1ccccc1 + nitric acid (O[N+](=O)[O-]) ⇌ O=[N+]([O-])C=CCCc1ccc([N+](=O)[O-])cc1 + water (O): -126